**Computed bond dissociation enthalpy by substituent (gas phase, 298.15 K, from a machine-learned potential, ±0.6 kcal/mol)**

substituent: molecule, product, bond dissociation enthalpy (kcal/mol)
phenyl: OC1CN(c2ccccc2)CCO1, OC1CN(c2ccccc2)[CH]CO1 + [H], 92.1
vinyl: C=CN1CCOC(O)C1, C=CN1[CH]COC(O)C1 + [H], 92.3
tert-butyl: CC(C)(C)N1CCOC(O)C1, CC(C)(C)N1[CH]COC(O)C1 + [H], 93.6
ethyl: CCN1CCOC(O)C1, CCN1[CH]COC(O)C1 + [H], 94.2
methyl: CN1CCOC(O)C1, CN1[CH]COC(O)C1 + [H], 94.3
dimethylamino: CN(C)N1CCOC(O)C1, CN(C)N1[CH]COC(O)C1 + [H], 94.3
acetyl: CC(=O)N1CCOC(O)C1, CC(=O)N1[CH]COC(O)C1 + [H], 94.4
carbamoyl: NC(=O)N1CCOC(O)C1, NC(=O)N1[CH]COC(O)C1 + [H], 94.4
benzyl: OC1CN(Cc2ccccc2)CCO1, OC1CN(Cc2ccccc2)[CH]CO1 + [H], 94.6
cyclopropyl: OC1CN(C2CC2)CCO1, OC1CN(C2CC2)[CH]CO1 + [H], 94.6
methoxycarbonyl: COC(=O)N1CCOC(O)C1, COC(=O)N1[CH]COC(O)C1 + [H], 94.6
methylthio: CSN1CCOC(O)C1, CSN1[CH]COC(O)C1 + [H], 94.8
ethynyl: C#CN1CCOC(O)C1, C#CN1[CH]COC(O)C1 + [H], 94.8
amino: NN1CCOC(O)C1, NN1[CH]COC(O)C1 + [H], 94.9
hydroxymethyl: OCN1CCOC(O)C1, OCN1[CH]COC(O)C1 + [H], 95.1
mercapto: OC1CN(S)CCO1, OC1CN(S)[CH]CO1 + [H], 95.2
acetamido: CC(=O)NN1CCOC(O)C1, CC(=O)NN1[CH]COC(O)C1 + [H], 95.3
trifluoromethyl: OC1CN(C(F)(F)F)CCO1, OC1CN(C(F)(F)F)[CH]CO1 + [H], 96.8
hydroxy: OC1CN(O)CCO1, OC1CN(O)[CH]CO1 + [H], 96.8
acetoxy: CC(=O)ON1CCOC(O)C1, CC(=O)ON1[CH]COC(O)C1 + [H], 97.9

trifluoromethyl: FC(F)(F)CCCBr, [CH2]CCC(F)(F)F + [Br], 71.0
H: CCCBr, [CH2]CC + [Br], 71.4
fluoro: FCCCBr, [CH2]CCF + [Br], 71.4
tert-butyl: CC(C)(C)CCCBr, [CH2]CCC(C)(C)C + [Br], 71.6
silyl: [SiH3]CCCBr, [CH2]CC[SiH3] + [Br], 71.6
oxiranyl: BrCCCC1CO1, [Br] + [CH2]CCC1CO1, 71.6
chloromethyl: ClCCCCBr, [CH2]CCCCl + [Br], 71.6
allyl: C=CCCCCBr, [CH2]CCCC=C + [Br], 71.7
propargyl: C#CCCCCBr, C#CCCC[CH2] + [Br], 71.8
methylthio: CSCCCBr, [CH2]CCSC + [Br], 71.8
isopropenyl: C=C(C)CCCBr, [CH2]CCC(=C)C + [Br], 71.8
cyclopropyl: BrCCCC1CC1, [Br] + [CH2]CCC1CC1, 71.8
propynyl: CC#CCCCBr, [CH2]CCC#CC + [Br], 72.0
carboxy: O=C(O)CCCBr, [CH2]CCC(=O)O + [Br], 72.0
4-nitrophenyl: O=[N+]([O-])c1ccc(CCCBr)cc1, [CH2]CCc1ccc([N+](=O)[O-])cc1 + [Br], 72.2
methoxy: COCCCBr, [CH2]CCOC + [Br], 72.2
acetamido: CC(=O)NCCCBr, [CH2]CCNC(C)=O + [Br], 72.4
methoxycarbonyl: COC(=O)CCCBr, [CH2]CCC(=O)OC + [Br], 72.4
4-methylphenyl: Cc1ccc(CCCBr)cc1, [CH2]CCc1ccc(C)cc1 + [Br], 72.5
carbamoyl: NC(=O)CCCBr, [CH2]CCC(N)=O + [Br], 72.7

4-pyridyl: FC(F)(F)Oc1ccc(-c2ccncc2)cc1, FC(F)(F)Oc1c[c]c(-c2ccncc2)cc1 + [H], 112.8
2-hydroxyethyl: OCCc1ccc(OC(F)(F)F)cc1, OCCc1[c]cc(OC(F)(F)F)cc1 + [H], 113.0
H: trifluoromethoxybenzene (FC(F)(F)Oc1ccccc1), FC(F)(F)Oc1c[c]ccc1 + [H], 113.1
methoxymethyl: COCc1ccc(OC(F)(F)F)cc1, COCc1[c]cc(OC(F)(F)F)cc1 + [H], 113.1
2-thienyl: FC(F)(F)Oc1ccc(-c2cccs2)cc1, FC(F)(F)Oc1c[c]c(-c2cccs2)cc1 + [H], 113.2
phenoxy: FC(F)(F)Oc1ccc(Oc2ccccc2)cc1, FC(F)(F)Oc1c[c]c(Oc2ccccc2)cc1 + [H], 114.0
ethynyl: C#Cc1ccc(OC(F)(F)F)cc1, C#Cc1[c]cc(OC(F)(F)F)cc1 + [H], 114.3